**Computed bonds broken and formed (gas phase, 298.15 K, bond dissociation enthalpies in kJ/mol, from a machine-learned potential, ±2 kJ/mol)**

CCc1csnn1 + CCl -> Cc1csnn1 + CCCl; broken C-C in CCc1csnn1 452.5, C-Cl in CCl 349.7; formed C-C in Cc1csnn1 456.9, C-Cl in CCCl 354.2; ΔH 802.2 - 811.1 = -8.9 kJ/mol

CCN(C)C=CC(=O)O + Cl -> O=C(O)C=CCl + CCNC; broken C-N in CCN(C)C=CC(=O)O 430.1, Cl-H in Cl 431.1; formed C-Cl in O=C(O)C=CCl 399.7, N-H in CCNC 392.8; ΔH 861.2 - 792.5 = 68.7 kJ/mol